Reaction energies (computed, gas phase, 298.15 K, machine-learned potential, ±3 kJ/mol)

reaction: type, reaction enthalpy (kJ/mol), ΔG (kJ/mol), log10 K
CC(=O)NC(Cl)(Cl)CC#N + Cl -> CC(=O)NC(Cl)CC#N + ClCl: reverse of the chlorination of a saturated carbon, 101, 97, -16.9
CC(=O)NC(O)CC#N + Cl -> CC(=O)NC(Cl)CC#N + O: reverse of the exchange of chlorine for hydroxyl, 8, 4, -0.8
N#CCC(Cl)NC(=O)CCl + Cl -> CC(=O)NC(Cl)CC#N + ClCl: reverse of the chlorination of a saturated carbon, 110, 105, -18.5
CC(=O)O + N#CCC(N)Cl -> CC(=O)NC(Cl)CC#N + O: reverse of the hydrolysis of the C(=O)-N bond, -1, 3, -0.5